Computed tautomers (isolated molecules, 298.15 K, ±2 kJ/mol)

tautomer A	tautomer B	ΔH (A to B) (kJ/mol)	ΔG (A to B) (kJ/mol)
CN(C)C1CC(S(C)(=O)=O)=C(O)O1	CN(C)C1CC(S(C)(=O)=O)C(=O)O1	-56.5	-59.0
CN(C)C1CC=C(O)O1	CN(C)C1CCC(=O)O1	-98.4	-97.0
COC(=O)C1=C(O)OC(Br)C1	COC(=O)C1CC(Br)OC1=O	-40.5	-43.2
COC(O)=C1CC(Br)OC1=O	COC(=O)C1CC(Br)OC1=O	-43.9	-46.9
COC(O)=C1CC(C#N)=C(O)O1	COC(=O)C1CC(C#N)C(=O)O1	-169.5	-166.4
COC(O)=C1CC(C#N)C(=O)O1	COC(=O)C1CC(C#N)C(=O)O1	-108.4	-106.0
COC(=O)C1CC(C#N)=C(O)O1	COC(=O)C1CC(C#N)C(=O)O1	-64.5	-63.6
COC(O)=C1CC(C#N)OC1=O	COC(=O)C1CC(C#N)OC1=O	-41.3	-44.2
COC(=O)C1=C(O)OC(C#N)C1	COC(=O)C1CC(C#N)OC1=O	-38.2	-40.6
COC(=O)C1=C(O)OC(=C(O)OC)C1	COC(=O)C1CC(C(=O)OC)C(=O)O1	-146.4	-146.5
COC(O)=C1CC(=C(O)OC)C(=O)O1	COC(=O)C1CC(C(=O)OC)C(=O)O1	-148.8	-149.2
COC(=O)C1CC(=C(O)OC)OC1=O	COC(=O)C1CC(C(=O)OC)C(=O)O1	-112.8	-110.5
COC(=O)C1=C(O)OC(C(=O)OC)C1	COC(=O)C1CC(C(=O)OC)C(=O)O1	-41.8	-43.9
COC(=O)C1=C(O)OC(C(C)(C)C)C1	COC(=O)C1CC(C(C)(C)C)OC1=O	-36.8	-38.9
COC(O)=C1CC(C(C)(C)C)OC1=O	COC(=O)C1CC(C(C)(C)C)OC1=O	-43.3	-46.2
C=C(O)C1=C(O)OC(=C(O)OC)C1	COC(=O)C1CC(C(C)=O)C(=O)O1	-233.6	-231.5
COC(O)=C1CC(=C(C)O)C(=O)O1	COC(=O)C1CC(C(C)=O)C(=O)O1	-108.0	-105.9
COC(O)=C1CC(C(C)=O)C(=O)O1	COC(=O)C1CC(C(C)=O)C(=O)O1	-112.4	-108.5
COC(=O)C1CC(C(C)=O)=C(O)O1	COC(=O)C1CC(C(C)=O)C(=O)O1	-42.0	-40.8